Isomers, calculated (isolated molecules, 298.15 K)

**C15H21NO2S2 (±0.9 kcal/mol)**

isomer	relative enthalpy (kcal/mol)
CCCS[C@@]1(N(C)C)CS[C@H]1C(=O)Oc1ccccc1	33.8
O=S(=O)(c1ccccc1)[C@@H]1CCN[C@H]2CCCS[C@@H]2C1	17.2
CCO[C@@]1(CSc2ccccc2)C[C@H](C(N)=O)CCS1	0.0
O=S(=O)(c1c[nH]c2c1CC2)[C@@H]1CC[C@@H]2CCSCC[C@H]21	55.0
O=S(=O)(N[C@@H]1CC[C@@H]2CSCC[C@H]2C1)c1ccccc1	3.0
CS(=O)(=O)c1cccc2c1NCC[C@@H]2C[C@H]1CCCS1	5.2

**C6H9N3O3S (±0.2 kcal/mol)**

isomer	relative enthalpy (kcal/mol)
O=[N+]([O-])[C@@H]1N[C@@]2(/C=N/O)CC[C@@H]2S1	25.8
O=[N+]([O-])[C@@H]1N[C@@]2(/C=N\O)CC[C@H]2S1	0.6
O=[N+]([O-])[C@@H]1N[C@@]2(/C=N\O)CC[C@@H]2S1	24.4
O=[N+]([O-])[C@@H]1N[C@@]2(/C=N/O)CC[C@H]2S1	0.0

**C9H15NO3 (±0.2 kcal/mol)**

isomer	relative enthalpy (kcal/mol)
CC(=O)O[C@@H]1CCC[C@@H](C(N)=O)C1	0.1
CC(=O)O[C@@H]1CCC[C@H](C(N)=O)C1	0.0

**C3H2FN3O2 (±0.4 kcal/mol)**

isomer	relative enthalpy (kcal/mol)
O=[N+]([O-])c1c[nH]c(F)n1	0.0
O=[N+]([O-])c1nc(F)c[nH]1	2.0
O=[N+]([O-])c1cc(F)n[nH]1	13.0
O=[N+]([O-])c1cc(F)[nH]n1	16.2

**C10H12FNO2 (±0.6 kcal/mol)**

isomer	relative enthalpy (kcal/mol)
CC(=O)[C@@](N)(O)Cc1ccc(F)cc1	10.5
COCC/C(=N\O)c1ccc(F)cc1	62.4
CC(=O)N[C@@H](O)Cc1ccc(F)cc1	0.0
N[C@@](O)(C[C@@H]1CO1)c1ccc(F)cc1	39.3
CC(=O)O[C@@H](N)Cc1ccc(F)cc1	2.4
N[C@@](O)(Cc1ccc(F)cc1)[C@@H]1CO1	38.1

**C11H18O (±0.2 kcal/mol)**

isomer	relative enthalpy (kcal/mol)
C(=C\C1CCC1)/OCC1CCC1	0.0
C(=C/C1CCC1)/OCC1CCC1	1.5